A relaxed molecule: calculated positions (Å); atoms in the order of the SMILES, hydrogens last

C[C@H](CN)Cc1ccc(Cl)cc1

Bonds of each atom but hydrogen, with their lengths:
C1: C2 1.524, H13 1.090, H14 1.091, H15 1.090
C2: C1 1.524, C3 1.524, C5 1.541, H16 1.096
C3: C2 1.524, N4 1.462, H17 1.092, H18 1.097
N4: C3 1.462, H19 1.011, H20 1.014
C5: C2 1.541, C6 1.504, H21 1.092, H22 1.089
C6: C5 1.504, C7 1.395, C12 1.396
C7: C6 1.395, C8 1.390, H23 1.082
C8: C7 1.390, C9 1.388, H24 1.080
C9: C8 1.388, Cl10 1.735, C11 1.388
Cl10: C9 1.735
C11: C9 1.388, C12 1.390, H25 1.079
C12: C6 1.396, C11 1.390, H26 1.082

Angles: C1–C2–C3 110°, C1–C2–C5 112°, C3–C2–C5 113°, C2–C3–N4 112°, C2–C5–C6 114°, C5–C6–C7 121°, C5–C6–C12 121°, C7–C6–C12 118°, C6–C7–C8 121°, C7–C8–C9 119°, C8–C9–Cl10 119°, C8–C9–C11 121°, Cl10–C9–C11 119°, C9–C11–C12 119°, C6–C12–C11 121°

C2 [C@H]: H16, C3, C5 anticlockwise seen from C1

atom,x (Å),y (Å),z (Å)
C1,1.386,-0.701,-1.818
C2,0.752,0.650,-1.509
C3,1.565,1.367,-0.438
N4,1.014,2.688,-0.140
C5,-0.738,0.521,-1.139
C6,-0.995,-0.273,0.112
C7,-1.229,-1.647,0.061
C8,-1.438,-2.390,1.217
C9,-1.414,-1.744,2.445
Cl10,-1.670,-2.660,3.896
C11,-1.195,-0.376,2.530
C12,-0.987,0.349,1.362
H13,2.415,-0.578,-2.155
H14,1.395,-1.337,-0.932
H15,0.836,-1.223,-2.601
H16,0.790,1.261,-2.418
H17,1.541,0.778,0.481
H18,2.610,1.398,-0.769
H19,1.555,3.135,0.588
H20,1.086,3.285,-0.956
H21,-1.254,0.050,-1.978
H22,-1.151,1.521,-1.017
H23,-1.253,-2.148,-0.898
H24,-1.619,-3.454,1.172
H25,-1.190,0.109,3.494
H26,-0.813,1.416,1.414